# Computed bonds broken and formed (gas phase, 298.15 K, bond dissociation enthalpies in kcal/mol, from a machine-learned potential, ±0.5 kcal/mol)

CC(=O)NCOC(=O)C(N)S + Cl (hydrogen chloride) -> NC(S)Cl + CC(=O)NCOC=O
Broken: C-C in CC(=O)NCOC(=O)C(N)S 81.3, Cl-H in Cl (hydrogen chloride) 103.0
Formed: C-Cl in NC(S)Cl 75.9, C-H in CC(=O)NCOC=O 99.4
ΔH = 184.3 - 175.3 = 9.0 kcal/mol

CC(=O)c1ccncc1CO + S (hydrogen sulfide) -> OCc1cnccc1S + CC=O (acetaldehyde)
Broken: C-C in CC(=O)c1ccncc1CO 97.2, S-H in S (hydrogen sulfide) 90.9
Formed: C-S in OCc1cnccc1S 90.0, C-H in CC=O (acetaldehyde) 89.1
ΔH = 188.1 - 179.1 = 9.0 kcal/mol

CC(F)(F)c1nc(Br)no1 + F (hydrogen fluoride) -> CF (fluoromethane) + FC(F)c1nc(Br)no1
Broken: C-C in CC(F)(F)c1nc(Br)no1 92.3, F-H in F (hydrogen fluoride) 136.3
Formed: C-F in CF (fluoromethane) 110.3, C-H in FC(F)c1nc(Br)no1 95.8
ΔH = 228.6 - 206.1 = 22.5 kcal/mol